Conformers, calculated (isolated molecules, atoms numbered as in the SMILES, hydrogens last, machine-learned potential, ±0.1 kcal/mol):

**O=C(O)C[C@@H](O)[C@@H](O)CCCO**

{"conformer": "1", "shape": "O1-C2-O3-H13 1°; O1-C2-C4-C5 18°; C2-C4-C5-O6 -58°; C4-C5-O6-H17 54°; C4-C5-C7-O8 60°; hydrogen bond O6-H···O1 2.01 Å; hydrogen bond O8-H···O12 1.84 Å", "relative_energy_kcal_per_mol": 0.00}
{"conformer": "2", "shape": "O1-C2-O3-H13 -1°; O1-C2-C4-C5 -11°; C2-C4-C5-O6 58°; C4-C5-O6-H17 -58°; C4-C5-C7-O8 -64°; hydrogen bond O6-H···O1 2.01 Å; hydrogen bond O8-H···O6 2.19 Å", "relative_energy_kcal_per_mol": 0.00}
{"conformer": "3", "shape": "O1-C2-O3-H13 0°; O1-C2-C4-C5 42°; C2-C4-C5-O6 70°; C4-C5-O6-H17 176°; C4-C5-C7-O8 -176°; hydrogen bond O8-H···O12 1.97 Å", "relative_energy_kcal_per_mol": 0.99}
{"conformer": "4", "shape": "O1-C2-O3-H13 1°; O1-C2-C4-C5 68°; C2-C4-C5-O6 -69°; C4-C5-O6-H17 44°; C4-C5-C7-O8 49°; hydrogen bond O6-H···O1 2.18 Å; hydrogen bond O12-H···O8 1.87 Å", "relative_energy_kcal_per_mol": 1.16}
{"conformer": "5", "shape": "O1-C2-O3-H13 -1°; O1-C2-C4-C5 -15°; C2-C4-C5-O6 64°; C4-C5-O6-H17 -65°; C4-C5-C7-O8 176°; hydrogen bond O6-H···O1 2.12 Å; hydrogen bond O8-H···O6 2.23 Å", "relative_energy_kcal_per_mol": 1.53}

**O=C(O)C[C@@H](O)[C@H](O)CCCO**

{"conformer": "1", "shape": "O1-C2-O3-H13 -1°; O1-C2-C4-C5 51°; C2-C4-C5-O6 62°; C4-C5-O6-H17 78°; C4-C5-C7-O8 -66°; hydrogen bond O6-H···O8 2.19 Å; hydrogen bond O8-H···O12 1.79 Å", "relative_energy_kcal_per_mol": 0.00}
{"conformer": "2", "shape": "O1-C2-O3-H13 -1°; O1-C2-C4-C5 -16°; C2-C4-C5-O6 60°; C4-C5-O6-H17 -55°; C4-C5-C7-O8 -56°; hydrogen bond O6-H···O1 2.02 Å; hydrogen bond O8-H···O12 1.81 Å", "relative_energy_kcal_per_mol": 1.14}
{"conformer": "3", "shape": "O1-C2-O3-H13 0°; O1-C2-C4-C5 -118°; C2-C4-C5-O6 -73°; C4-C5-O6-H17 47°; C4-C5-C7-O8 -178°; hydrogen bond O8-H···O6 2.17 Å", "relative_energy_kcal_per_mol": 1.90}
{"conformer": "4", "shape": "O1-C2-O3-H13 1°; O1-C2-C4-C5 28°; C2-C4-C5-O6 -60°; C4-C5-O6-H17 51°; C4-C5-C7-O8 -179°; hydrogen bond O6-H···O1 2.01 Å; hydrogen bond O8-H···O6 2.20 Å", "relative_energy_kcal_per_mol": 2.43}
{"conformer": "5", "shape": "O1-C2-O3-H13 0°; O1-C2-C4-C5 149°; C2-C4-C5-O6 176°; C4-C5-O6-H17 -161°; C4-C5-C7-O8 -62°; hydrogen bond O8-H···O6 2.24 Å; hydrogen bond O12-H···O8 1.86 Å", "relative_energy_kcal_per_mol": 2.62}

**O=C(O)C[C@@H](O)[C@H](O)CCF**

{"conformer": "1", "shape": "O1-C2-O3-H12 0°; O1-C2-C4-C5 131°; C2-C4-C5-O6 70°; C4-C5-O6-H16 -49°; C4-C5-C7-O8 -63°; hydrogen bond O8-H···O6 2.24 Å", "relative_energy_kcal_per_mol": 0.00}
{"conformer": "2", "shape": "O1-C2-O3-H12 0°; O1-C2-C4-C5 -27°; C2-C4-C5-O6 -63°; C4-C5-O6-H16 106°; C4-C5-C7-O8 -93°; hydrogen bond O6-H···O8 1.99 Å; hydrogen bond O8-H···O1 1.86 Å", "relative_energy_kcal_per_mol": 0.17}
{"conformer": "3", "shape": "O1-C2-O3-H12 1°; O1-C2-C4-C5 -125°; C2-C4-C5-O6 -74°; C4-C5-O6-H16 49°; C4-C5-C7-O8 -180°; hydrogen bond O8-H···O6 2.19 Å", "relative_energy_kcal_per_mol": 0.44}
{"conformer": "4", "shape": "O1-C2-O3-H12 -3°; O1-C2-C4-C5 50°; C2-C4-C5-O6 -55°; C4-C5-O6-H16 36°; C4-C5-C7-O8 -58°; hydrogen bond O6-H···O1 1.91 Å", "relative_energy_kcal_per_mol": 0.48}
{"conformer": "5", "shape": "O1-C2-O3-H12 -178°; O1-C2-C4-C5 140°; C2-C4-C5-O6 65°; C4-C5-O6-H16 170°; C4-C5-C7-O8 -168°; hydrogen bond O3-H···O6 1.80 Å; hydrogen bond O6-H···O8 2.07 Å", "relative_energy_kcal_per_mol": 0.62}

**O=C(O)C[C@@H](O)[C@@H](O)CF**

{"conformer": "1", "shape": "O1-C2-O3-H11 1°; O1-C2-C4-C5 18°; C2-C4-C5-O6 -59°; C4-C5-O6-H15 53°; C4-C5-C7-O8 50°; hydrogen bond O6-H···O1 2.03 Å", "relative_energy_kcal_per_mol": 0.00}
{"conformer": "2", "shape": "O1-C2-O3-H11 -1°; O1-C2-C4-C5 23°; C2-C4-C5-O6 -50°; C4-C5-O6-H15 42°; C4-C5-C7-O8 -178°; hydrogen bond O6-H···O1 1.89 Å; hydrogen bond O8-H···O6 2.12 Å", "relative_energy_kcal_per_mol": 0.26}
{"conformer": "3", "shape": "O1-C2-O3-H11 0°; O1-C2-C4-C5 103°; C2-C4-C5-O6 -177°; C4-C5-O6-H15 172°; C4-C5-C7-O8 -175°; hydrogen bond O6-H···O8 2.20 Å", "relative_energy_kcal_per_mol": 1.92}
{"conformer": "4", "shape": "O1-C2-O3-H11 0°; O1-C2-C4-C5 32°; C2-C4-C5-O6 73°; C4-C5-O6-H15 -180°; C4-C5-C7-O8 -179°", "relative_energy_kcal_per_mol": 2.07}
{"conformer": "5", "shape": "O1-C2-O3-H11 0°; O1-C2-C4-C5 133°; C2-C4-C5-O6 75°; C4-C5-O6-H15 -58°; C4-C5-C7-O8 179°; hydrogen bond O8-H···O6 2.16 Å", "relative_energy_kcal_per_mol": 2.52}

**O=C(O)C[C@@H](O)[C@H](O)CF**

{"conformer": "1", "shape": "O1-C2-O3-H11 -1°; O1-C2-C4-C5 -11°; C2-C4-C5-O6 60°; C4-C5-O6-H15 -62°; C4-C5-C7-O8 -174°; hydrogen bond O6-H···O1 2.05 Å; hydrogen bond O8-H···O6 2.10 Å", "relative_energy_kcal_per_mol": 0.00}
{"conformer": "2", "shape": "O1-C2-O3-H11 0°; O1-C2-C4-C5 22°; C2-C4-C5-O6 -60°; C4-C5-O6-H15 52°; C4-C5-C7-O8 -179°; hydrogen bond O6-H···O1 2.01 Å; hydrogen bond O8-H···O6 2.16 Å", "relative_energy_kcal_per_mol": 0.51}
{"conformer": "3", "shape": "O1-C2-O3-H11 -1°; O1-C2-C4-C5 -11°; C2-C4-C5-O6 64°; C4-C5-O6-H15 -64°; C4-C5-C7-O8 57°; hydrogen bond O6-H···O1 2.11 Å", "relative_energy_kcal_per_mol": 0.65}
{"conformer": "4", "shape": "O1-C2-O3-H11 0°; O1-C2-C4-C5 -4°; C2-C4-C5-O6 166°; C4-C5-O6-H15 77°; C4-C5-C7-O8 -68°; hydrogen bond O6-H···O8 2.20 Å", "relative_energy_kcal_per_mol": 0.85}
{"conformer": "5", "shape": "O1-C2-O3-H11 -2°; O1-C2-C4-C5 50°; C2-C4-C5-O6 -54°; C4-C5-O6-H15 27°; C4-C5-C7-O8 -66°; hydrogen bond O6-H···O1 1.91 Å", "relative_energy_kcal_per_mol": 1.32}

**O=C(O)C[C@@H](O)[C@@H](O)CO**

{"conformer": "1", "shape": "O1-C2-O3-H11 -1°; O1-C2-C4-C5 -11°; C2-C4-C5-O6 58°; C4-C5-O6-H15 -57°; C4-C5-C7-O8 -63°; hydrogen bond O6-H···O1 2.00 Å; hydrogen bond O8-H···O6 2.21 Å", "relative_energy_kcal_per_mol": 0.00}
{"conformer": "2", "shape": "O1-C2-O3-H11 -1°; O1-C2-C4-C5 -11°; C2-C4-C5-O6 59°; C4-C5-O6-H15 -62°; C4-C5-C7-O8 160°; hydrogen bond O6-H···O1 2.04 Å; hydrogen bond O8-H···O10 2.14 Å; hydrogen bond O10-H···O6 1.96 Å", "relative_energy_kcal_per_mol": 0.32}
{"conformer": "3", "shape": "O1-C2-O3-H11 -1°; O1-C2-C4-C5 -13°; C2-C4-C5-O6 64°; C4-C5-O6-H15 -66°; C4-C5-C7-O8 -178°; hydrogen bond O6-H···O1 2.12 Å; hydrogen bond O8-H···O6 2.16 Å; hydrogen bond O10-H···O8 2.21 Å", "relative_energy_kcal_per_mol": 0.99}
{"conformer": "4", "shape": "O1-C2-O3-H11 0°; O1-C2-C4-C5 4°; C2-C4-C5-O6 174°; C4-C5-O6-H15 -174°; C4-C5-C7-O8 99°; hydrogen bond O6-H···O10 2.10 Å; hydrogen bond O8-H···O1 1.91 Å", "relative_energy_kcal_per_mol": 1.12}
{"conformer": "5", "shape": "O1-C2-O3-H11 1°; O1-C2-C4-C5 12°; C2-C4-C5-O6 -56°; C4-C5-O6-H15 55°; C4-C5-C7-O8 66°; hydrogen bond O6-H···O1 2.02 Å", "relative_energy_kcal_per_mol": 1.25}